Vibrations, computed (gas phase, harmonic)

**N#CCNCCc1ccccc1, C10H12N2**

Harmonic vibrations (cm^-1): 26, 32, 68, 101, 178, 217, 230, 290, 355, 364, 411, 428, 502, 569, 626, 629, 712, 763, 777, 798, 858, 865, 897, 926, 946, 989, 1006, 1007, 1020, 1050, 1052, 1109, 1124, 1171, 1174, 1200, 1222, 1232, 1243, 1330, 1336, 1359, 1364, 1374, 1409, 1476, 1484, 1492, 1514, 1521, 1534, 1632, 1654, 2282, 2976, 3049, 3064, 3068, 3103, 3120, 3170, 3173, 3188, 3197, 3209, 3509
Zero-point energy: 126.9 kcal/mol
Entropy at 298.15 K (vibrations below 60 cm^-1 counted as 60): 440.3 J/(mol K)
Rotational constants (GHz): 1.521, 0.543, 0.491

**N#CCNCc1ccccc1, C9H10N2**

Harmonic vibrations (cm^-1): 26, 37, 97, 135, 224, 265, 356, 369, 404, 412, 488, 581, 607, 628, 712, 754, 770, 836, 863, 900, 928, 938, 991, 993, 1008, 1020, 1049, 1071, 1108, 1160, 1174, 1198, 1240, 1249, 1289, 1338, 1360, 1364, 1400, 1474, 1489, 1502, 1512, 1535, 1635, 1656, 2281, 2994, 3074, 3082, 3126, 3173, 3180, 3189, 3198, 3208, 3535
Zero-point energy: 108.9 kcal/mol
Entropy at 298.15 K (vibrations below 60 cm^-1 counted as 60): 412.3 J/(mol K)
Rotational constants (GHz): 2.207, 0.695, 0.602

**NCCNCBr, C3H9BrN2**

Harmonic vibrations (cm^-1): 47, 121, 168, 241, 285, 309, 379, 498, 563, 769, 821, 872, 921, 967, 1020, 1100, 1112, 1186, 1208, 1246, 1285, 1327, 1335, 1396, 1434, 1496, 1513, 1516, 1520, 1660, 2983, 3011, 3072, 3091, 3126, 3211, 3507, 3541, 3597
Zero-point energy: 82.1 kcal/mol
Entropy at 298.15 K (vibrations below 60 cm^-1 counted as 60): 368.4 J/(mol K)
Rotational constants (GHz): 5.208, 0.875, 0.820

**NCCNCCO, C4H12N2O**

Harmonic vibrations (cm^-1): 50, 70, 136, 195, 243, 267, 280, 405, 507, 554, 567, 788, 809, 873, 902, 919, 969, 1015, 1048, 1085, 1107, 1130, 1186, 1199, 1254, 1264, 1317, 1348, 1377, 1385, 1400, 1420, 1452, 1488, 1500, 1509, 1515, 1528, 1661, 2984, 2993, 2995, 3031, 3069, 3076, 3090, 3099, 3500, 3511, 3599, 3742
Zero-point energy: 109.2 kcal/mol
Entropy at 298.15 K (vibrations below 60 cm^-1 counted as 60): 380.0 J/(mol K)
Rotational constants (GHz): 6.475, 1.123, 1.076

**NCCNCCl, C3H9ClN2**

Harmonic vibrations (cm^-1): 39, 108, 188, 240, 296, 375, 451, 519, 618, 723, 840, 868, 907, 960, 1038, 1096, 1147, 1176, 1216, 1246, 1305, 1316, 1350, 1407, 1437, 1492, 1502, 1520, 1527, 1649, 2977, 3025, 3078, 3111, 3117, 3189, 3508, 3580, 3596
Zero-point energy: 82.5 kcal/mol
Entropy at 298.15 K (vibrations below 60 cm^-1 counted as 60): 356.8 J/(mol K)
Rotational constants (GHz): 7.503, 1.202, 1.158

**NCCNCS, C3H10N2S**

Harmonic vibrations (cm^-1): 58, 102, 170, 224, 261, 309, 325, 433, 535, 657, 734, 788, 860, 903, 927, 1002, 1028, 1119, 1146, 1176, 1204, 1231, 1310, 1334, 1343, 1395, 1440, 1473, 1499, 1508, 1525, 1648, 2709, 2960, 2992, 3069, 3078, 3079, 3140, 3509, 3512, 3598
Zero-point energy: 87.7 kcal/mol
Entropy at 298.15 K (vibrations below 60 cm^-1 counted as 60): 366.5 J/(mol K)
Rotational constants (GHz): 8.903, 1.100, 1.029